**Calculated bond dissociation enthalpies (isolated molecules, 298.15 K, machine-learned potential, ±0.5 kcal/mol)**

CC(CBr)CN(C)C

| bond | radicals formed | bond dissociation enthalpy (kcal/mol) |
| --- | --- | --- |
| C-C | [CH3] + CN(C)C[CH]CBr | 85.8 |
| C-C | C[CH]CN(C)C + [CH2]Br | 89.3 |
| C-Br | [CH2]C(C)CN(C)C + [Br] | 72.3 |
| C-C | C[CH]CBr + [CH2]N(C)C | 77.4 |
| C-N | [CH2]C(C)CBr + C[N]C | 80.2 |
| C-N | C[N]CC(C)CBr + [CH3] | 77.5 |
| C-H | [CH2]C(CBr)CN(C)C + [H] | 102.1 |
| C-H | C[C](CBr)CN(C)C + [H] | 92.6 |
| C-H | CC([CH]Br)CN(C)C + [H] | 99.4 |
| C-H | CC([CH]N(C)C)CBr + [H] | 93.0 |
| C-H | [CH2]N(C)CC(C)CBr + [H] | 92.2 |

CC(CBr)C[N+](=O)[O-]

| bond | radicals formed | bond dissociation enthalpy (kcal/mol) |
| --- | --- | --- |
| C-C | [CH3] + O=[N+]([O-])C[CH]CBr | 87.7 |
| C-C | C[CH]C[N+](=O)[O-] + [CH2]Br | 88.2 |
| C-Br | [CH2]C(C)C[N+](=O)[O-] + [Br] | 70.9 |
| C-C | C[CH]CBr + [CH2][N+](=O)[O-] | 85.7 |
| C-H | [CH2]C(CBr)C[N+](=O)[O-] + [H] | 102.6 |
| C-H | C[C](CBr)C[N+](=O)[O-] + [H] | 94.5 |
| C-H | CC([CH]Br)C[N+](=O)[O-] + [H] | 99.2 |
| C-H | CC([CH][N+](=O)[O-])CBr + [H] | 97.2 |
| C-N | [CH2]C(C)CBr + O=[N+][O-] | 61.6 |

CC(CC#N)CC#N

| bond | radicals formed | bond dissociation enthalpy (kcal/mol) |
| --- | --- | --- |
| C-C | [CH3] + N#CC[CH]CC#N | 92.5 |
| C-C | C[CH]CC#N + [CH2]C#N | 83.3 |
| C-C | [CH2]C(C)CC#N + [C]#N | 121.2 |
| C-H | [CH2]C(CC#N)CC#N + [H] | 102.8 |
| C-H | C[C](CC#N)CC#N + [H] | 99.6 |
| C-H | CC([CH]C#N)CC#N + [H] | 94.3 |

CC(CC#N)CC(N)=O

| bond | radicals formed | bond dissociation enthalpy (kcal/mol) |
| --- | --- | --- |
| C-C | [CH3] + N#CC[CH]CC(N)=O | 91.2 |
| C-C | C[CH]CC(N)=O + [CH2]C#N | 84.1 |
| C-C | [CH2]C(C)CC(N)=O + [C]#N | 123.4 |
| C-C | C[CH]CC#N + [CH2]C(N)=O | 88.2 |
| C-C | [CH2]C(C)CC#N + N[C]=O | 89.3 |
| C-N | CC(C[C]=O)CC#N + [NH2] | 100.1 |
| C-H | [CH2]C(CC#N)CC(N)=O + [H] | 102.4 |
| C-H | C[C](CC#N)CC(N)=O + [H] | 97.9 |
| C-H | CC([CH]C#N)CC(N)=O + [H] | 94.4 |
| C-H | CC([CH]C(N)=O)CC#N + [H] | 95.6 |
| N-H | CC(CC#N)CC([NH])=O + [H] | 113.0 |

CC(CC#N)CC1CC1

| bond | radicals formed | bond dissociation enthalpy (kcal/mol) |
| --- | --- | --- |
| C-C | [CH3] + N#CC[CH]CC1CC1 | 90.0 |
| C-C | C[CH]CC1CC1 + [CH2]C#N | 82.9 |
| C-C | [CH2]C(C)CC1CC1 + [C]#N | 122.5 |
| C-C | C[CH]CC#N + [CH2]C1CC1 | 87.0 |
| C-C | [CH2]C(C)CC#N + [CH]1CC1 | 99.0 |
| C-H | [CH2]C(CC#N)CC1CC1 + [H] | 101.8 |
| C-H | C[C](CC#N)CC1CC1 + [H] | 97.7 |
| C-H | CC([CH]C#N)CC1CC1 + [H] | 93.4 |
| C-H | CC([CH]C1CC1)CC#N + [H] | 97.5 |
| C-H | CC(CC#N)C[C]1CC1 + [H] | 105.5 |
| C-H | CC(CC#N)CC1[CH]C1 + [H] | 108.1 |

CC(CC#N)CCN

| bond | radicals formed | bond dissociation enthalpy (kcal/mol) |
| --- | --- | --- |
| C-C | [CH3] + N#CC[CH]CCN | 88.9 |
| C-C | C[CH]CCN + [CH2]C#N | 82.9 |
| C-C | [CH2]C(C)CCN + [C]#N | 122.9 |
| C-C | C[CH]CC#N + [CH2]CN | 90.2 |
| C-C | [CH2]C(C)CC#N + [CH2]N | 82.9 |
| C-N | [CH2]CC(C)CC#N + [NH2] | 85.5 |
| C-H | [CH2]C(CC#N)CCN + [H] | 102.3 |
| C-H | C[C](CC#N)CCN + [H] | 97.6 |
| C-H | CC([CH]C#N)CCN + [H] | 93.6 |
| C-H | CC([CH]CN)CC#N + [H] | 99.7 |
| C-H | CC(CC#N)C[CH]N + [H] | 90.5 |
| N-H | CC(CC#N)CC[NH] + [H] | 99.5 |